Electron affinities of radicals (computed, isolated molecules, 298.15 K, from a machine-learned potential, ±1.6 kJ/mol)

{"radical": "ON=C[S]", "anion": "ON=C[S-]", "electron_affinity_kj_per_mol": 287}